# Geometry and vibrations of CO[C@@](O)(CC1CC1)OC(C)=O, C8H14O4 (calculated, isolated molecules, Å, at the energy minimum)

26
CO[C@@](O)(CC1CC1)OC(C)=O C8H14O4
C 0.352 1.173 -0.081
H 1.236 -1.616 -2.846
C -1.130 -1.678 1.228
H -1.255 3.189 -2.038
H -0.124 -2.075 1.201
O 1.557 1.843 -0.089
H -2.600 -1.143 2.813
H -2.140 0.231 0.786
H 0.781 0.149 1.739
H -1.859 -2.242 0.668
O 0.416 0.041 -1.018
H -0.259 1.826 -2.592
O 2.299 -0.743 -0.063
H -0.859 -0.986 3.319
O -0.636 1.984 -0.555
C -0.380 2.586 -1.822
H 0.295 -2.486 -1.643
C 1.399 -0.848 -0.870
H 0.505 3.216 -1.780
C -1.572 -1.023 2.509
C 1.247 -1.992 -1.825
C -0.059 0.686 1.299
H -0.223 1.589 1.887
H 2.066 -2.689 -1.690
C -1.284 -0.185 1.298
H 2.227 1.193 0.165

Vibrational wavenumbers, cm⁻¹: 46, 63, 76, 79, 98, 126, 148, 178, 228, 271, 305, 324, 371, 406, 416, 496, 546, 576, 618, 668, 681, 782, 798, 823, 846, 872, 913, 961, 979, 1031, 1042, 1051, 1074, 1076, 1082, 1139, 1147, 1186, 1195, 1206, 1226, 1228, 1249, 1282, 1320, 1356, 1412, 1428, 1440, 1472, 1478, 1482, 1486, 1492, 1502, 1520, 1523, 1762, 3057, 3062, 3064, 3113, 3136, 3139, 3140, 3146, 3167, 3180, 3182, 3224, 3240, 3710
Zero-point energy: 575.1 kJ/mol
Entropy at 298.15 K (vibrations below 60 cm^-1 counted as 60): 479.3 J/(mol K)
Rotational constants (GHz): 1.047, 0.863, 0.614